## Conformers, calculated (gas phase, atoms numbered as in the SMILES, hydrogens last, ±0.1 kcal/mol)

### C=CC/C=C\C=N/[N+](=O)[O-]

conformer	shape	ΔE (kcal/mol)
1	C1-C2-C3-C4 13°; C2-C3-C4-C5 -101°; C4-C5-C6-N7 -180°; C6-N7-N8-O9 -92°	0.00
2	C1-C2-C3-C4 -114°; C2-C3-C4-C5 -111°; C4-C5-C6-N7 179°; C6-N7-N8-O9 93°	0.10
3	C1-C2-C3-C4 -122°; C2-C3-C4-C5 117°; C4-C5-C6-N7 179°; C6-N7-N8-O9 -92°	0.41

### C=CC/C=C/C=N/c1ccco1

conformer	shape	ΔE (kcal/mol)
1	C1-C2-C3-C4 -115°; C2-C3-C4-C5 -117°; C4-C5-C6-N7 -180°; C6-N7-C8-C9 -180°	0.00
2	C1-C2-C3-C4 -10°; C2-C3-C4-C5 118°; C4-C5-C6-N7 -179°; C6-N7-C8-C9 -179°	0.18
3	C1-C2-C3-C4 -118°; C2-C3-C4-C5 9°; C4-C5-C6-N7 -180°; C6-N7-C8-C9 180°	0.19
4	C1-C2-C3-C4 -120°; C2-C3-C4-C5 119°; C4-C5-C6-N7 179°; C6-N7-C8-C9 179°	0.47

### C=CC/C=C\C=N/c1ccco1

conformer	shape	ΔE (kcal/mol)
1	C1-C2-C3-C4 -13°; C2-C3-C4-C5 104°; C4-C5-C6-N7 178°; C6-N7-C8-C9 178°	0.00
2	C1-C2-C3-C4 -115°; C2-C3-C4-C5 -108°; C4-C5-C6-N7 178°; C6-N7-C8-C9 -178°	0.03
3	C1-C2-C3-C4 -122°; C2-C3-C4-C5 121°; C4-C5-C6-N7 -178°; C6-N7-C8-C9 180°	0.42